Reaction enthalpies from bond strengths (calculated, gas phase, 298.15 K, bond dissociation enthalpies in kcal/mol, ±0.5 kcal/mol)

CC(C)CP + OO -> CC(C)CPO + O
Broken: P-H in CC(C)CP 81.1, O-O in OO 50.1
Formed: P-O in CC(C)CPO 94.0, H-O in O 118.6
ΔH = 131.2 - 212.6 = -81.4 kcal/mol

CC(C)CPOC(F)(F)F + [H][H] -> OC(F)(F)F + CC(C)CP
Broken: O-P in CC(C)CPOC(F)(F)F 95.6, H-H in [H][H] 104.1
Formed: O-H in OC(F)(F)F 119.5, P-H in CC(C)CP 81.1
ΔH = 199.7 - 200.6 = -0.9 kcal/mol